Computed bonds broken and formed (gas phase, 298.15 K, bond dissociation enthalpies in kJ/mol, ±2 kJ/mol):

C#CCCC(N)C#N + hydrogen chloride, Cl → C#CCC(Cl)C(N)C#N + hydrogen, [H][H]; broken C-H in C#CCCC(N)C#N 427.4, Cl-H in hydrogen chloride, Cl 431.1; formed C-Cl in C#CCC(Cl)C(N)C#N 354.7, H-H in hydrogen, [H][H] 435.4; ΔH 858.5 - 790.1 = 68.4 kJ/mol